## Computed enthalpies of isomers (gas phase, 298.15 K)

### C5H9NO4S2 (±0.9 kJ/mol)

| isomer | enthalpy above the lowest of these (kJ/mol) |
| --- | --- |
| C[S@](=O)C[C@@](O)(C#N)S(C)(=O)=O | 0 |
| C[S@](=O)C[C@](O)(C#N)S(C)(=O)=O | 2 |

### C4H6BrFO (±1.4 kJ/mol)

| isomer | enthalpy above the lowest of these (kJ/mol) |
| --- | --- |
| F[C@H]1C[C@H](Br)CO1 | 0 |
| F[C@H]1CO[C@H](Br)C1 | 18 |
| F[C@H](Br)C[C@@H]1CO1 | 115 |

### C6H12N2O2S (±2 kJ/mol)

| isomer | enthalpy above the lowest of these (kJ/mol) |
| --- | --- |
| CC(=O)[C@](O)(S)N1CCNC1 | 0 |
| NS(=O)(=O)[C@H]1C[C@@H]2CNC[C@@H]21 | 25 |
| C=C[C@]1(S(N)(=O)=O)CCNC1 | 30 |
| C=C[C@]1(S(C)(=O)=O)CNCN1 | 63 |
| NC[C@]1(/C=N/O)SCC[C@H]1O | 92 |
| OC[C@]1(/C=N/O)CCSCN1 | 124 |